# Computed enthalpies of homolysis of O=c1cc(C2CC2)cc[nH]1 (gas phase, 298.15 K, ±2 kJ/mol)

bond: radicals formed, enthalpy of homolysis (kJ/mol)
N-H: O=C1C=C(C2CC2)C=C[N]1 + [H] (hydrogen atom), 404
C-H: O=c1cc([C]2CC2)cc[nH]1 + [H] (hydrogen atom), 411
C-H: O=c1cc(C2[CH]C2)cc[nH]1 + [H] (hydrogen atom), 454
C-C: O=c1c[c]cc[nH]1 + [CH]1CC1, 471
C-H: O=c1cc(C2CC2)c[c][nH]1 + [H] (hydrogen atom), 473
C-H: O=c1[c]c(C2CC2)cc[nH]1 + [H] (hydrogen atom), 485
C-H: O=c1cc(C2CC2)[c]c[nH]1 + [H] (hydrogen atom), 485